Acidities of CC(=O)NC1C(=O)NC1N (computed, gas phase, 298.15 K, ±0.5 kcal/mol)

ion formed	atom	deprotonation enthalpy (kcal/mol)
CC(=O)[N-]C1C(=O)NC1N	N	347.2
CC(=O)NC1C(=O)[N-]C1N	N	347.5
CC(=O)N[C-]1C(=O)NC1N	C	361.3
[CH2-]C(=O)NC1C(=O)NC1N	C	364.3